Distorted molecules: computed positions (Å) and forces (eV/Å, ±0.009); atoms in the order of the SMILES, hydrogens last

# CO/C(C)=N/CC(F)(F)F

Energy above the relaxed shape: 0.147 eV

{"atoms": ["C", "O", "C", "C", "N", "C", "C", "F", "F", "F", "H", "H", "H", "H", "H", "H", "H", "H"],
 "positions": [[-1.193, 1.67, -1.721], [-1.65, 0.377, -1.32], [-0.866, -0.263, -0.439], [-1.413, -1.608, -0.074], [0.2, 0.276, -0.014], [0.989, -0.478, 0.927], [2.207, 0.324, 1.316], [2.947, -0.37, 2.195], [2.985, 0.598, 0.268], [1.885, 1.481, 1.894], [-1.94, 2.034, -2.417], [-0.22, 1.595, -2.198], [-1.11, 2.327, -0.859], [-1.594, -1.661, 0.999], [-0.692, -2.386, -0.325], [-2.341, -1.796, -0.604], [1.327, -1.345, 0.547], [0.451, -0.698, 1.853]],
 "forces": [[-0.017, 0.001, -0.007], [-0.018, 0.004, -0.009], [-0.001, -0.02, -0.011], [0.02, -0.012, 0.023], [-0.01, 0.089, -0.009], [-1.097, 2.953, 1.366], [-0.065, 0.092, 0.041], [0.016, -0.02, -0.006], [-0.009, -0.019, 0.01], [0.012, 0.021, 0.003], [0.006, -0.001, 0.002], [0.005, 0.006, 0.0], [0.003, -0.003, -0.001], [-0.008, 0.001, -0.008], [-0.016, 0.003, -0.003], [-0.002, 0.002, -0.002], [1.19, -3.159, -1.415], [-0.008, 0.062, 0.025]]}

Bond to hydrogen, length, relaxed length, force on H away from its neighbour:
C1–H11 1.084 1.084 -0.006
C1–H12 1.086 1.086 0.004
C1–H13 1.087 1.087 -0.002
C4–H14 1.089 1.089 -0.007
C4–H15 1.090 1.090 -0.012
C4–H16 1.085 1.085 0.002
C6–H17 1.005 1.092 3.660
C6–H18 1.093 1.093 0.013

# O=C(O)/N=C\C=C\O

Energy above the relaxed shape: 8.793 eV

{"atoms": ["O", "C", "O", "N", "C", "C", "C", "O", "H", "H", "H", "H", "H"],
 "positions": [[2.041, -1.313, -0.171], [1.154, -1.451, -1.044], [1.001, -2.657, -1.444], [-0.061, -0.692, -1.189], [-0.374, 0.184, -0.766], [-0.337, 0.71, 0.564], [-0.872, 1.574, 1.115], [-0.696, 1.937, 2.37], [0.136, -2.887, -2.165], [-1.217, 0.83, -1.207], [0.76, -0.073, 1.201], [-1.652, 2.315, 0.556], [0.107, 1.612, 2.802]],
 "forces": [[-1.218, 1.435, -2.877], [-1.022, -0.043, 6.193], [-3.273, -4.026, -5.144], [14.435, -29.764, -17.486], [-15.008, 30.721, 14.773], [13.061, -14.394, -4.697], [-8.633, 13.049, 5.254], [-0.356, 1.42, 2.112], [3.699, 1.77, 3.191], [0.22, -0.308, -0.681], [-3.312, 2.408, -1.281], [1.667, -1.895, 1.354], [-0.26, -0.37, -0.712]]}

Bond to hydrogen, length, relaxed length, force on H away from its neighbour:
O3–H9 1.149 0.963 -5.140
C5–H10 1.150 1.088 -0.073
C6–H11 1.491 1.081 -4.249
C7–H12 1.212 1.082 -2.855
O8–H13 0.968 0.962 -0.409